## Electron affinities of radicals, calculated (gas phase, 298.15 K, machine-learned potential, ±2 kJ/mol)

radical: anion | electron affinity (kJ/mol)
CCc1cccnc1[N]O: CCc1cccnc1[N-]O | 172.6
CCc1cccnc1N[O]: CCc1cccnc1N[O-] | 124.2
CCc1ccnc(OCc2noc([O])n2)n1: CCc1ccnc(OCc2noc([O-])n2)n1 | 342.5
CCc1ccncc1C=C[N]c1nnnn1C(C)(C)C(C)C: CCc1ccncc1C=C[N-]c1nnnn1C(C)(C)C(C)C | 269.1
CCc1ccnnc1C=N[O]: CCc1ccnnc1C=N[O-] | 219.1
CCc1ccoc1C[NH]: CCc1ccoc1C[NH-] | 98.8
CCc1cnc(B([O])O)c(C#Cc2oc3c(c2C)NCC3)n1: CCc1cnc(B([O-])O)c(C#Cc2oc3c(c2C)NCC3)n1 | 332.0
CCc1cnc(B(O)O)c(C#Cc2oc3c(c2C)[N]CC3)n1: CCc1cnc(B(O)O)c(C#Cc2oc3c(c2C)[N-]CC3)n1 | 150.9
CCc1cnn(C[O])c1: CCc1cnn(C[O-])c1 | 263.6